Enthalpies of isomers of C8H19BN2O4S, computed (gas phase, 298.15 K, machine-learned potential, ±3 kJ/mol)

isomer: enthalpy above the lowest of these (kJ/mol)
CC(C)[C@@H]1CC[C@@H](N)[C@H]1S(=O)(=O)NB(O)O: 0.0
CN(CN)[C@@H]1C[C@@H](S(C)(=O)=O)C[C@@H]1B(O)O: 175.1